Computed bond dissociation enthalpies (isolated molecules, 298.15 K, ±0.5 kcal/mol)

**COCC(=O)NCC=O**

bond: radicals formed | bond dissociation enthalpy (kcal/mol)
C-C: [CH2]NC(=O)COC + formyl radical ([CH]=O) | 77.0
C-H: COCC(=O)N[CH]C=O + hydrogen atom ([H]) | 80.0
C-O: methoxy radical (C[O]) + [CH2]C(=O)NCC=O | 82.3
C-O: methyl radical ([CH3]) + [O]CC(=O)NCC=O | 84.0
C-C: [CH2]OC + O=[C]NCC=O | 85.8
C-H: CO[CH]C(=O)NCC=O + hydrogen atom ([H]) | 88.9
C-H: COCC(=O)NC[C]=O + hydrogen atom ([H]) | 90.8
C-N: COCC([NH])=O + [CH2]C=O | 92.7
C-H: [CH2]OCC(=O)NCC=O + hydrogen atom ([H]) | 97.1
C-N: COC[C]=O + [NH]CC=O | 99.6
N-H: COCC(=O)[N]CC=O + hydrogen atom ([H]) | 113.2

**COCC(=O)NCS**

C-S: [CH2]NC(=O)COC + sulfanyl radical ([SH]) | 68.6
C-O: methoxy radical (C[O]) + [CH2]C(=O)NCS | 82.7
C-O: methyl radical ([CH3]) + [O]CC(=O)NCS | 84.0
C-C: [CH2]OC + O=[C]NCS | 86.4
S-H: COCC(=O)NC[S] + hydrogen atom ([H]) | 88.4
C-H: CO[CH]C(=O)NCS + hydrogen atom ([H]) | 88.8
C-H: COCC(=O)N[CH]S + hydrogen atom ([H]) | 91.8
C-N: COCC([NH])=O + [CH2]S | 93.8
C-H: [CH2]OCC(=O)NCS + hydrogen atom ([H]) | 97.4
C-N: COC[C]=O + [NH]CS | 98.9
N-H: COCC(=O)[N]CS + hydrogen atom ([H]) | 111.5